## Computed heats of reaction (gas phase, 298.15 K, ±3 kJ/mol)

{"reaction": "CN=C(CC1OC1Cl)C(N)=O + hydrogen chloride (Cl) → CN=C(CC1CO1)C(N)=O + chlorine (ClCl)", "heat_of_reaction_kj_per_mol": 127, "delta_g_kj_per_mol": 124}
{"reaction": "CSC(Br)C(Br)CC(N)=O → CSC=CCC(N)=O + bromine (BrBr)", "heat_of_reaction_kj_per_mol": 111, "delta_g_kj_per_mol": 62}
{"reaction": "O=[N+]([O-])c1ccnc2cn[nH]c12 + water (O) → c1cnc2cn[nH]c2c1 + nitric acid (O[N+](=O)[O-])", "heat_of_reaction_kj_per_mol": 125, "delta_g_kj_per_mol": 118}
{"reaction": "ethanol (CCO) + CN(C)C(=O)C[N+](=O)[O-] → CN(CCO)C(=O)C[N+](=O)[O-] + methane (C)", "heat_of_reaction_kj_per_mol": -24, "delta_g_kj_per_mol": -10}